# Enthalpies of isomers (calculated, gas phase, 298.15 K)

## C12H21NS (±0.6 kcal/mol)

isomer: enthalpy above the lowest of these (kcal/mol)
C1CC[C@@H]2SC[C@H]3NCCC[C@@H]3[C@H]2C1: 0.0
C1CC[C@@H]2C[C@@H]3CNC[C@@H]3C[C@H]2SC1: 13.1
S[C@@H]1CC[C@@H](/N=C/C2CCCCC2)C1: 15.5
CC(C)(C)[C@@]1(C#N)CCCCCCS1: 19.1

## C8H8O2 (±0.5 kcal/mol)

C#C/C=C/C(=O)CC(C)=O: 0.0
OCC=C=Cc1ccco1: 3.2
CC#CC=C=CCC(=O)O: 7.0
C#CCCC(=O)/C=C/C=O: 7.4
CC#CCC=C=CC(=O)O: 7.9
C#CC=C=CCCC(=O)O: 10.0
COC=C=Cc1ccco1: 11.2
CC#CC=C=COC(C)=O: 18.0
C#CC=C=CCOC(C)=O: 18.9
C#CC=C=CCC(=O)OC: 21.4
C#CCC=C=COC(C)=O: 23.3
C#C/C=C/C(=O)C[C@@H]1CO1: 29.4

## C10H16O2S (±0.2 kcal/mol)

C=C[C@@H](C[C@H](C=C)[S@@](C)=O)C(C)=O: 0.0
C=C[C@H](C[C@H](C=C)C(C)=O)[S@@](C)=O: 0.5
C=C[C@@H](C[C@H](C=C)[S@](C)=O)C(C)=O: 0.9
C=C[C@H](C[C@H](C=C)C(C)=O)[S@](C)=O: 1.2

## C12H23N6O4PS (±0.3 kcal/mol)

COC[P@@](C)N1CCCC[C@@H](NS(=O)(=O)c2nnncc2NO)C1: 0.0
COC[P@@](C)N1CCCC[C@H](NS(=O)(=O)c2nnncc2NO)C1: 3.6

## C16H14 (±0.7 kcal/mol)

CC#Cc1cccc(-c2ccc(C)cc2)c1: 0.0
CC#Cc1cccc(Cc2ccccc2)c1: 4.3
CC#Cc1ccc(Cc2ccccc2)cc1: 4.4
CC#CCc1cccc(-c2ccccc2)c1: 4.7
C#CCc1cccc(-c2ccc(C)cc2)c1: 6.4
C#CCc1ccc(-c2ccc(C)cc2)cc1: 6.6
C#Cc1cccc(CCc2ccccc2)c1: 7.5
C#CCCc1cccc(-c2ccccc2)c1: 7.7
C(#CCc1ccccc1)Cc1ccccc1: 9.8
C#CCc1cccc(Cc2ccccc2)c1: 10.9
C#C[C@@H](c1ccccc1)c1ccc(C)cc1: 10.9
C#CCC(c1ccccc1)c1ccccc1: 12.2

## C9H10F2N2O2 (±0.2 kcal/mol)

Cc1cccc(N(/C=N\O)OC(F)F)c1: 0.0
Cc1cccc(N(/C=N/O)OC(F)F)c1: 0.4